Bond strengths (computed, gas phase, 298.15 K, machine-learned potential, ±2 kJ/mol)

COCN=CCF:

bond  radicals formed     bond dissociation enthalpy (kJ/mol)
C-F   [CH2]C=NCOC + [F]   416.3
C-H   COCN=[C]CF + [H]    412.1
C-H   [CH2]OCN=CCF + [H]  405.0
C-C   [CH]=NCOC + [CH2]F  379.5
C-H   COCN=C[CH]F + [H]   368.9
C-O   [CH3] + [O]CN=CCF   346.5
C-H   CO[CH]N=CCF + [H]   330.9
C-O   C[O] + [CH2]N=CCF   318.4
C-N   [CH2]OC + [N]=CCF   316.2

FCCc1cccc(C(F)(F)F)c1:

bond  radicals formed                   bond dissociation enthalpy (kJ/mol)
C-F   FCCc1cccc([C](F)F)c1 + [F]        499.0
C-H   FCCc1cc[c]c(C(F)(F)F)c1 + [H]     478.7
C-H   FCCc1[c]c(C(F)(F)F)ccc1 + [H]     476.4
C-H   FCCc1c[c]cc(C(F)(F)F)c1 + [H]     474.0
C-F   [F] + [CH2]Cc1cccc(C(F)(F)F)c1    473.1
C-H   FCCc1[c]ccc(C(F)(F)F)c1 + [H]     473.0
C-C   FCCc1c[c]ccc1 + F[C](F)F          461.7
C-C   [CH2]CF + FC(F)(F)c1c[c]ccc1      435.5
C-H   F[CH]Cc1cccc(C(F)(F)F)c1 + [H]    417.9
C-H   FC[CH]c1cccc(C(F)(F)F)c1 + [H]    376.2
C-C   [CH2]F + [CH2]c1cccc(C(F)(F)F)c1  333.9

O=C(Cc1ccc(F)cc1)B(O)O:

bond  radicals formed                  bond dissociation enthalpy (kJ/mol)
B-O   O=C([B]O)Cc1ccc(F)cc1 + [OH]     627.4
C-F   O=C(Cc1cc[c]cc1)B(O)O + [F]      529.7
C-H   O=C(Cc1c[c]c(F)cc1)B(O)O + [H]   481.9
C-H   O=C(Cc1[c]cc(F)cc1)B(O)O + [H]   475.1
O-H   [O]B(O)C(=O)Cc1ccc(F)cc1 + [H]   451.6
C-C   [CH2]C(=O)B(O)O + Fc1cc[c]cc1    399.2
C-B   O=[C]Cc1ccc(F)cc1 + O[B]O        388.6
C-H   O=C([CH]c1ccc(F)cc1)B(O)O + [H]  340.8
C-C   O=[C]B(O)O + [CH2]c1ccc(F)cc1    283.4

O=[N+]([O-])c1coc(CO)n1:

bond  radicals formed                    bond dissociation enthalpy (kJ/mol)
C-H   O=[N+]([O-])c1[c]oc(CO)n1 + [H]    519.2
C-C   O=[N+]([O-])c1co[c]n1 + [CH2]O     459.0
O-H   [O]Cc1nc([N+](=O)[O-])co1 + [H]    450.2
C-H   O=[N+]([O-])c1coc([CH]O)n1 + [H]   339.4
C-O   [CH2]c1nc([N+](=O)[O-])co1 + [OH]  338.4
C-N   O=[N+][O-] + OCc1n[c]co1           308.7

CC(=O)Nc1ccc2cn[nH]c2c1:

bond  radicals formed                    bond dissociation enthalpy (kJ/mol)
C-H   CC(=O)Nc1ccc2[c]n[nH]c2c1 + [H]    489.5
C-H   CC(=O)Nc1[c]c2[nH]ncc2cc1 + [H]    478.9
C-H   CC(=O)Nc1c[c]c2cn[nH]c2c1 + [H]    474.8
C-H   CC(=O)Nc1[c]cc2cn[nH]c2c1 + [H]    474.5
C-N   CC([NH])=O + [c]1ccc2cn[nH]c2c1    462.4
N-H   CC(=O)Nc1ccc2c(c1)[N]N=C2 + [H]    413.0
C-H   [CH2]C(=O)Nc1ccc2cn[nH]c2c1 + [H]  409.3
N-H   CC(=O)[N]c1ccc2cn[nH]c2c1 + [H]    400.9
C-C   [CH3] + O=[C]Nc1ccc2cn[nH]c2c1     368.8
C-N   C[C]=O + [NH]c1ccc2cn[nH]c2c1      345.9

N#CC(=O)C(=O)OC(F)(F)F:

bond  radicals formed              bond dissociation enthalpy (kJ/mol)
C-F   N#CC(=O)C(=O)O[C](F)F + [F]  531.1
C-C   [C]#N + O=[C]C(=O)OC(F)(F)F  424.9
C-O   N#CC(=O)C([O])=O + F[C](F)F  416.2
C-O   N#CC(=O)[C]=O + [O]C(F)(F)F  394.7
C-C   N#C[C]=O + O=[C]OC(F)(F)F    315.7

COC(=O)C=CC(F)F:

bond  radicals formed            bond dissociation enthalpy (kJ/mol)
C-H   COC(=O)[C]=CC(F)F + [H]    472.2
C-H   COC(=O)C=[C]C(F)F + [H]    471.6
C-C   [CH]=CC(=O)OC + F[CH]F     439.0
C-C   CO[C]=O + [CH]=CC(F)F      438.8
C-F   COC(=O)C=C[CH]F + [F]      422.6
C-O   C[O] + O=[C]C=CC(F)F       422.3
C-H   [CH2]OC(=O)C=CC(F)F + [H]  415.9
C-O   [CH3] + [O]C(=O)C=CC(F)F   373.5
C-H   COC(=O)C=C[C](F)F + [H]    359.5

CC(=O)OC=COCc1ccccc1:

bond  radicals formed                 bond dissociation enthalpy (kJ/mol)
C-H   CC(=O)OC=COCc1cc[c]cc1 + [H]    472.4
C-H   CC(=O)O[C]=COCc1ccccc1 + [H]    471.0
C-H   CC(=O)OC=COCc1c[c]ccc1 + [H]    470.8
C-H   CC(=O)OC=COCc1[c]cccc1 + [H]    470.2
C-H   CC(=O)OC=[C]OCc1ccccc1 + [H]    451.7
C-C   [CH2]OC=COC(C)=O + [c]1ccccc1   417.7
C-O   [CH]=COC(C)=O + [O]Cc1ccccc1    414.2
C-H   [CH2]C(=O)OC=COCc1ccccc1 + [H]  410.6
C-O   CC([O])=O + [CH]=COCc1ccccc1    407.5
C-C   [CH3] + O=[C]OC=COCc1ccccc1     397.3
C-H   CC(=O)OC=CO[CH]c1ccccc1 + [H]   351.7
C-O   C[C]=O + [O]C=COCc1ccccc1       279.1
C-O   CC(=O)OC=C[O] + [CH2]c1ccccc1   191.8